One bond to hydrogen stretched or pressed: calculated positions (Å) and forces (eV/Å, ±0.009); atoms in the order of the SMILES, hydrogens last

molecule,bond,relaxed length (Å),length (Å),"force on H, away from its neighbour (eV/Å)",energy above the relaxed shape (eV)
C=CCC(=O)/C=C/[C@@H](O)C(=O)OC,C3–H17,1.089,1.002,3.726,0.149

# C=CCC(=O)/C=C/[C@@H](O)C(=O)OC

atom x y z Fx Fy Fz
C1 -3.982 0.264 -0.453 -0.007 0.007 -0.016
C2 -3.419 -0.006 0.724 0.021 0.020 -0.053
C3 -2.836 -1.338 1.096 1.399 1.167 -3.016
C4 -1.340 -1.208 1.311 0.056 0.043 -0.103
O5 -0.849 -1.266 2.420 -0.028 -0.013 0.026
C6 -0.526 -0.977 0.089 0.031 0.002 0.009
C7 0.799 -0.858 0.170 -0.028 0.004 -0.015
C8 1.683 -0.632 -1.021 0.006 -0.004 -0.003
O9 0.982 -0.656 -2.231 0.003 0.030 -0.010
C10 2.401 0.703 -0.881 0.001 0.001 -0.018
O11 2.267 1.597 -1.679 0.000 -0.001 0.003
O12 3.171 0.753 0.199 -0.004 -0.010 0.008
C13 3.854 2.001 0.393 -0.017 0.038 0.016
H14 -4.375 1.246 -0.675 -0.008 -0.002 0.002
H15 -4.068 -0.493 -1.222 0.009 0.013 0.013
H16 -3.346 0.773 1.475 -0.005 -0.001 0.002
H17 -3.235 -1.679 1.949 -1.484 -1.259 3.177
H18 -3.024 -2.055 0.295 0.031 0.029 -0.034
H19 -1.025 -0.914 -0.868 -0.005 -0.004 -0.006
H20 1.283 -0.924 1.137 0.007 -0.004 0.016
H21 2.458 -1.407 -1.026 0.006 -0.006 0.005
H22 1.096 0.219 -2.626 -0.007 -0.019 0.011
H23 4.519 2.195 -0.443 0.006 0.001 -0.010
H24 4.414 1.882 1.313 -0.006 0.002 -0.007
H25 3.134 2.810 0.478 0.023 -0.031 0.001